Enthalpies of isomers, computed (isolated molecules, 298.15 K):

C9H11F3O (±1 kJ/mol):

isomer	enthalpy above the lowest of these (kJ/mol)
C=CC/C(=C/OC(F)(F)F)C1CC1	5
C=CC/C(=C\OC(F)(F)F)C1CC1	0

C11H11ClO2 (±3 kJ/mol):

isomer	enthalpy above the lowest of these (kJ/mol)
COC(=O)C/C=C/c1cccc(Cl)c1	10
CC(=O)OC/C=C/c1cccc(Cl)c1	0
O=C(OCCl)c1cccc(C2CC2)c1	44
COC(=O)c1cccc(/C=C/CCl)c1	3

C16H20F3NOS2 (±1.4 kJ/mol):

isomer	enthalpy above the lowest of these (kJ/mol)
CN(c1cccc(OC(F)(F)F)c1)[C@]12CCCCS[C@H]1CCS2	0
CN(c1cccc(OC(F)(F)F)c1)[C@]12CCCCS[C@@H]1CCS2	4

C22H32S (±1.4 kJ/mol):

isomer	enthalpy above the lowest of these (kJ/mol)
CCc1cccc(CC[C@H]2CCC[C@H]3CC[C@H]4[C@H](SC)C[C@]324)c1	0
CCc1cccc(CC[C@H]2CCC[C@H]3CC[C@@H]4[C@H](SC)C[C@@]324)c1	2